# Heats of reaction (calculated, gas phase, 298.15 K, from a machine-learned potential, ±3 kJ/mol)

reaction	ΔH (kJ/mol)	Gibbs energy of reaction (kJ/mol)
FC(F)c1cc(Cl)n[nH]1 + O[N+](=O)[O-] (nitric acid) = O=[N+]([O-])c1c(Cl)n[nH]c1C(F)F + O (water)	-97	-90